Tautomers (computed, gas phase, 298.15 K, from a machine-learned potential, ±1.6 kJ/mol)

tautomer A,tautomer B,ΔH (A to B) (kJ/mol),ΔG (A to B) (kJ/mol),B at equilibrium (%)
C#CCC(C=C)C(=O)O,C#CCC(C=C)=C(O)O,74,77,<1
NC(=O)C(=O)C1CC1,N=C(O)C(=O)C1CC1,57,59,<1
NC(=O)C(=O)C1CC1,NC(=O)C(O)=C1CC1,77,76,<1
NC(=O)C(=O)C1CC1,N=C(O)C(O)=C1CC1,130,133,<1
CC(Br)CC(=O)O,CC(Br)C=C(O)O,99,100,<1
CC(C)CSCC(N)=O,CC(C)CSC=C(N)O,85,86,<1
CC(C)CSCC(N)=O,CC(C)CSCC(=N)O,52,53,<1
CC(C)(CO)C[N+](=O)[O-],CC(C)(C=[N+]([O-])O)CO,54,54,<1
CC1CCCC1C(=O)O,CC1CCCC1=C(O)O,105,102,<1
CCOC(=O)CBr,CCOC(O)=CBr,96,97,<1
CC(=O)ON=CC(F)F,C=C(O)ON=CC(F)F,96,100,<1
CC(=O)CC(O)N(C)C,CC(O)=CC(O)N(C)C,30,34,<1
CC(=O)CC(O)N(C)C,C=C(O)CC(O)N(C)C,46,50,<1
O=C(O)CC=CCOO,OOCC=CC=C(O)O,93,84,<1
C=C(C=CN)N(C)C,C=C(CC=N)N(C)C,10,7,6
CNC(=O)C(N)F,CN=C(O)C(N)F,62,63,<1
CNC(=O)C(N)F,CNC(O)C(=N)F,87,91,<1
CNC(=O)C(N)F,CNC(O)=C(N)F,128,130,<1